Computed vibrations (gas phase, harmonic):

C=C[C@H]1O[C@H](/C=N/O)C[C@H]2CSCCC[C@]3(S)NCCC[C@]213, C16H26N2O2S2:

Harmonic vibrations (cm^-1): 39, 53, 73, 90, 119, 124, 134, 165, 180, 196, 203, 219, 243, 254, 257, 263, 286, 291, 319, 335, 342, 350, 365, 408, 413, 416, 425, 434, 448, 483, 492, 517, 525, 553, 560, 587, 614, 622, 646, 667, 746, 761, 790, 807, 830, 834, 856, 873, 875, 899, 904, 909, 915, 936, 948, 954, 968, 976, 988, 1008, 1013, 1030, 1045, 1064, 1079, 1091, 1099, 1118, 1123, 1130, 1151, 1160, 1162, 1170, 1184, 1194, 1228, 1234, 1248, 1254, 1273, 1279, 1296, 1314, 1323, 1329, 1334, 1338, 1344, 1364, 1374, 1382, 1385, 1392, 1396, 1402, 1407, 1413, 1416, 1438, 1447, 1474, 1480, 1481, 1490, 1492, 1496, 1498, 1508, 1520, 1683, 1700, 2609, 2962, 2988, 3019, 3036, 3046, 3047, 3050, 3057, 3059, 3066, 3075, 3076, 3085, 3094, 3100, 3108, 3118, 3118, 3120, 3128, 3157, 3225, 3253, 3511, 3838
Zero-point energy: 11.200 eV
Entropy at 298.15 K (vibrations below 60 cm^-1 counted as 60): 610.9 J/(mol K)
Rotational constants (GHz): 0.299, 0.263, 0.182

C=C[C@H]1O[C@H](/C=N\O)C[C@H]2CSCCC[C@@]3(S)NCCC[C@]213, C16H26N2O2S2:

Harmonic vibrations (cm^-1): 35, 50, 75, 88, 106, 126, 146, 162, 177, 187, 216, 225, 232, 240, 264, 279, 294, 304, 311, 323, 328, 349, 370, 382, 392, 413, 427, 442, 456, 480, 506, 508, 525, 558, 569, 580, 652, 677, 690, 709, 720, 758, 771, 788, 810, 836, 849, 866, 887, 896, 907, 909, 928, 937, 940, 948, 956, 971, 995, 1010, 1019, 1023, 1042, 1066, 1074, 1081, 1090, 1103, 1112, 1134, 1138, 1151, 1153, 1180, 1183, 1194, 1214, 1226, 1242, 1252, 1266, 1287, 1298, 1306, 1309, 1325, 1330, 1335, 1346, 1348, 1361, 1370, 1382, 1386, 1388, 1392, 1397, 1401, 1404, 1407, 1443, 1468, 1472, 1476, 1482, 1494, 1498, 1501, 1521, 1533, 1674, 1710, 2721, 2983, 3026, 3038, 3039, 3043, 3045, 3047, 3050, 3055, 3070, 3075, 3075, 3082, 3085, 3096, 3099, 3109, 3119, 3123, 3150, 3191, 3198, 3244, 3524, 3846
Zero-point energy: 11.199 eV
Entropy at 298.15 K (vibrations below 60 cm^-1 counted as 60): 611.2 J/(mol K)
Rotational constants (GHz): 0.316, 0.232, 0.190

COC(=O)CSSCc1ccco1, C8H10O3S2:

Harmonic vibrations (cm^-1): 29, 46, 54, 65, 83, 126, 148, 159, 176, 215, 270, 319, 327, 368, 424, 525, 578, 608, 624, 705, 715, 721, 757, 772, 820, 865, 874, 880, 903, 933, 958, 1029, 1057, 1100, 1151, 1164, 1186, 1189, 1220, 1235, 1264, 1274, 1292, 1317, 1425, 1452, 1457, 1479, 1497, 1508, 1543, 1637, 1789, 3059, 3061, 3065, 3134, 3148, 3150, 3180, 3258, 3269, 3297
Zero-point energy: 4.707 eV
Entropy at 298.15 K (vibrations below 60 cm^-1 counted as 60): 498.5 J/(mol K)
Rotational constants (GHz): 0.915, 0.509, 0.412